## Conformers, calculated (gas phase, atoms numbered as in the SMILES, hydrogens last, machine-learned potential, ±0.1 kcal/mol)

### CCc1cccc(OCc2ccccc2)c1

conformer  shape                                                                     ΔE (kcal/mol)
1          C1-C2-C3-C4 100°; C6-C7-O8-C9 -180°; C7-O8-C9-C10 71°; O8-C9-C10-C11 25°  0.00
2          C1-C2-C3-C4 89°; C6-C7-O8-C9 -2°; C7-O8-C9-C10 74°; O8-C9-C10-C11 25°     0.40
3          C1-C2-C3-C4 89°; C6-C7-O8-C9 1°; C7-O8-C9-C10 178°; O8-C9-C10-C11 -50°    0.94
4          C1-C2-C3-C4 -89°; C6-C7-O8-C9 0°; C7-O8-C9-C10 179°; O8-C9-C10-C11 -89°   0.97

### C[C@@H]1CC(=O)N(C)C1

conformer  shape                    ΔE (kcal/mol)
1          differs in other angles  0.00
2          differs in other angles  0.11

### c1nnnc2c1[C@@H]1CCC[C@H]21

conformer  shape                    ΔE (kcal/mol)
1          differs in other angles  0.00
2          differs in other angles  3.29

### CN(CB(O)O)c1nnsn1

conformer  shape                                                                                                                       ΔE (kcal/mol)
1          C1-N2-C3-B4 129°; N2-C3-B4-O5 -122°; C3-B4-O5-H17 -178°; C3-B4-O6-H18 1°; C1-N2-C7-N8 174°; hydrogen bond O6-H···N8 1.91 Å  0.00
2          C1-N2-C3-B4 89°; N2-C3-B4-O5 -118°; C3-B4-O5-H17 -179°; C3-B4-O6-H18 2°; C1-N2-C7-N8 19°; hydrogen bond O6-H···N11 2.01 Å   0.40
3          C1-N2-C3-B4 86°; N2-C3-B4-O5 8°; C3-B4-O5-H17 5°; C3-B4-O6-H18 -178°; C1-N2-C7-N8 10°                                       1.91
4          C1-N2-C3-B4 -82°; N2-C3-B4-O5 118°; C3-B4-O5-H17 -1°; C3-B4-O6-H18 -3°; C1-N2-C7-N8 -22°; hydrogen bond O6-H···N11 2.05 Å   3.66

### CO[C@@H]1CCCC[C@H]1C(C)C

conformer  shape                                                                           ΔE (kcal/mol)
1          C1-O2-C3-C4 -78°; C7-C8-C9-C10 -63°; O2 on C3 equatorial; C9 on C8 equatorial   0.00
2          C1-O2-C3-C4 -77°; C7-C8-C9-C10 -151°; O2 on C3 equatorial; C9 on C8 equatorial  0.75
3          C1-O2-C3-C4 -158°; C7-C8-C9-C10 -55°; O2 on C3 axial; C9 on C8 axial            1.78
4          C1-O2-C3-C4 54°; C7-C8-C9-C10 79°; O2 on C3 equatorial; C9 on C8 equatorial     2.38
5          C1-O2-C3-C4 -84°; C7-C8-C9-C10 -61°; O2 on C3 equatorial; C9 on C8 equatorial   2.94

### OC/C=C\OCc1ccco1

conformer  shape                                                                                      ΔE (kcal/mol)
1          H12-O1-C2-C3 56°; O1-C2-C3-C4 -124°; C3-C4-O5-C6 160°; C4-O5-C6-C7 -68°; O5-C6-C7-C8 112°  0.00
2          H12-O1-C2-C3 -57°; O1-C2-C3-C4 121°; C3-C4-O5-C6 -163°; C4-O5-C6-C7 73°; O5-C6-C7-C8 94°   0.11
3          H12-O1-C2-C3 55°; O1-C2-C3-C4 -119°; C3-C4-O5-C6 -176°; C4-O5-C6-C7 74°; O5-C6-C7-C8 97°   0.35
4          H12-O1-C2-C3 53°; O1-C2-C3-C4 -45°; C3-C4-O5-C6 163°; C4-O5-C6-C7 175°; O5-C6-C7-C8 103°   0.80
5          H12-O1-C2-C3 -57°; O1-C2-C3-C4 123°; C3-C4-O5-C6 -166°; C4-O5-C6-C7 -178°; O5-C6-C7-C8 2°  1.53